## Calculated conformers (gas phase, atoms numbered as in the SMILES, hydrogens last, machine-learned potential, ±0.4 kJ/mol)

### CC(C)(C)[C@@H]1CN(O)CCO1

conformer: shape | energy above the lowest (kJ/mol)
- 1: C1-C2-C5-C6 62°; C6-N7-O8-H24 -122°; C2 on C5 equatorial; O8 on N7 axial | 0.00
- 2: C1-C2-C5-C6 -55°; C6-N7-O8-H24 -54°; hydrogen bond O8-H···O11 2.03 Å | 24.89
- 3: C1-C2-C5-C6 59°; C6-N7-O8-H24 -117° | 25.22
- 4: C1-C2-C5-C6 178°; C6-N7-O8-H24 126° | 25.74

### C#CCc1cccc(CCC=C)c1

- 1: C2-C3-C4-C5 -6°; C7-C8-C9-C10 -86°; C8-C9-C10-C11 -69°; C9-C10-C11-C12 115° | 0.00
- 2: C2-C3-C4-C5 89°; C7-C8-C9-C10 -88°; C8-C9-C10-C11 180°; C9-C10-C11-C12 118° | 1.46
- 3: C2-C3-C4-C5 -88°; C7-C8-C9-C10 91°; C8-C9-C10-C11 179°; C9-C10-C11-C12 118° | 1.49
- 4: C2-C3-C4-C5 91°; C7-C8-C9-C10 90°; C8-C9-C10-C11 179°; C9-C10-C11-C12 117° | 1.64
- 5: C2-C3-C4-C5 91°; C7-C8-C9-C10 89°; C8-C9-C10-C11 -179°; C9-C10-C11-C12 -117° | 1.68